Calculated enthalpies of isomers (isolated molecules, 298.15 K):

C6H12N2O2 (±0.2 kcal/mol)

isomer	relative enthalpy (kcal/mol)
C[C@H]1CNCC[C@@H]1[N+](=O)[O-]	0.9
C[C@H]1CNCC[C@H]1[N+](=O)[O-]	0.0

C7H9FO3 (±0.2 kcal/mol)

isomer	relative enthalpy (kcal/mol)
O=C(O)[C@H]1CCC(=O)[C@@H](F)C1	0.4
O=C(O)[C@H]1CCC(=O)[C@H](F)C1	0.0

C6H7NO2S2 (±0.5 kcal/mol)

isomer	relative enthalpy (kcal/mol)
CSCSc1coc(C=O)n1	22.9
CS(=O)(=O)c1cccc(S)n1	9.3
NS(=O)(=O)c1cccc(S)c1	1.9
CSc1csc(OC(C)=O)n1	0.0

C8H14N2O2 (±0.5 kcal/mol)

isomer	relative enthalpy (kcal/mol)
CC#CCNC(=O)[C@H](N)CCO	39.5
CC(=O)N[C@H]1CC[C@H](C=O)NC1	5.5
CC(=O)N1C[C@H](N(C)C)CC1=O	0.0

C6H7NO (±0.18 kcal/mol)

isomer	relative enthalpy (kcal/mol)
C=C(/C=C\C#N)CO	0.7
C=C(/C=C/C#N)CO	0.0

C8H11NS2 (±0.2 kcal/mol)

isomer	relative enthalpy (kcal/mol)
CN(/C=C\c1cccs1)CS	4.0
CN(/C=C/c1cccs1)CS	0.0

C7H10BrNO (±0.2 kcal/mol)

isomer	relative enthalpy (kcal/mol)
CC#CC/C(=N/CBr)OC	4.5
CC#CC/C(=N\CBr)OC	0.0

C6H14O3S (±0.5 kcal/mol)

isomer	relative enthalpy (kcal/mol)
CCC[C@](O)(OC)[S@](C)=O	10.7
CC[C@](O)(C[S@@](C)=O)OC	7.9
CO[C@](O)(CCO)CSC	0.0